One bond to hydrogen stretched or pressed, computed positions (Å) and forces (kJ/mol/Å, ±0.9). Atoms in the order of the SMILES, hydrogens last

molecule                  bond    relaxed length (Å)  length (Å)  force on H, away from its neighbour (kJ/mol/Å)  energy above the relaxed shape (kJ/mol)
O=CC[C@@H](CO)Cc1ccccc1   C9–H23  1.082               0.952       640.7                                           36.7
CS(=O)(=O)Oc1ncccc1O      C1–H15  1.086               1.195       -261.9                                          15.7
CS(=O)(=O)CC(=S)C(F)F     C1–H11  1.086               0.956       627.4                                           35.9
C[S@@](=O)/N=C/C=C\C1CC1  C9–H18  1.080               0.993       378.9                                           15.1

**O=CC[C@@H](CO)Cc1ccccc1**

{"atoms": ["O", "C", "C", "C", "C", "O", "C", "C", "C", "C", "C", "C", "C", "H", "H", "H", "H", "H", "H", "H", "H", "H", "H", "H", "H", "H", "H"],
 "positions": [[0.254, -0.383, 3.379], [-0.752, -0.581, 2.739], [-0.791, -0.965, 1.288], [0.575, -1.104, 0.629], [1.183, -2.479, 0.884], [1.127, -2.887, 2.236], [0.505, -0.86, -0.882], [0.075, 0.536, -1.24], [0.887, 1.628, -0.924], [0.486, 2.924, -1.224], [-0.737, 3.151, -1.849], [-1.553, 2.073, -2.169], [-1.147, 0.777, -1.864], [-1.74, -0.462, 3.219], [-1.368, -1.892, 1.211], [-1.39, -0.194, 0.791], [1.235, -0.351, 1.069], [2.214, -2.487, 0.515], [0.626, -3.231, 0.322], [1.37, -2.134, 2.784], [-0.186, -1.578, -1.332], [1.491, -1.059, -1.31], [1.727, 1.483, -0.499], [1.128, 3.756, -0.973], [-1.049, 4.159, -2.082], [-2.504, 2.238, -2.656], [-1.786, -0.06, -2.119]],
 "forces": [[1.8, 0.8, 1.4], [-3.3, -0.9, 0.6], [0.7, 0.2, 0.4], [-1.7, -1.6, 0.7], [-0.2, 1.4, 1.8], [0.4, -0.9, -0.6], [-1.1, 0.8, -1.7], [-11.0, 8.3, -5.0], [-545.2, 94.0, -275.8], [-11.6, -2.2, -6.4], [1.7, 4.8, 2.4], [-0.1, 1.9, -0.7], [1.0, -6.3, -0.3], [1.5, -0.2, -1.3], [-0.3, 0.6, -0.9], [0.2, -0.4, -0.2], [1.0, 1.0, 0.7], [0.7, -0.3, -0.4], [-0.5, -0.6, -0.7], [-0.1, 0.5, 0.4], [1.2, -0.1, 0.7], [0.8, -1.1, -0.9], [564.8, -98.2, 286.0], [0.6, -0.2, -0.1], [-0.6, -1.3, -0.8], [0.3, -0.1, 0.5], [-0.8, 0.3, 0.0]]}

**CS(=O)(=O)Oc1ncccc1O**

{"atoms": ["C", "S", "O", "O", "O", "C", "N", "C", "C", "C", "C", "O", "H", "H", "H", "H", "H", "H", "H"],
 "positions": [[0.391, 2.527, 1.48], [-0.375, 2.241, -0.072], [-0.143, 3.345, -0.93], [-1.677, 1.71, 0.125], [0.555, 1.07, -0.694], [0.281, -0.252, -0.353], [0.391, -0.619, 0.899], [0.164, -1.909, 1.18], [-0.159, -2.838, 0.203], [-0.264, -2.427, -1.12], [-0.045, -1.092, -1.418], [-0.144, -0.645, -2.687], [1.413, 2.845, 1.298], [0.355, 1.6, 2.044], [-0.238, 3.395, 2.008], [0.252, -2.194, 2.219], [-0.329, -3.87, 0.472], [-0.519, -3.111, -1.916], [0.037, 0.301, -2.691]],
 "forces": [[-124.1, 173.5, 102.6], [-7.2, 6.8, 6.3], [1.4, 0.6, -1.8], [-0.6, -1.6, -1.1], [1.5, 0.5, 1.1], [0.2, 1.5, -1.7], [-0.1, -3.0, 1.7], [0.9, 2.1, 2.5], [-1.1, -3.3, 0.8], [-0.7, 1.5, -4.1], [0.4, -0.1, 2.5], [-0.1, -3.6, -1.3], [-2.7, 6.6, 3.6], [-4.8, 3.6, 5.5], [136.6, -190.5, -116.9], [-0.4, 0.3, -2.0], [0.7, 1.3, 0.1], [0.4, 0.4, 1.5], [-0.1, 3.1, 0.5]]}

**CS(=O)(=O)CC(=S)C(F)F**

{"atoms": ["C", "S", "O", "O", "C", "C", "S", "C", "F", "F", "H", "H", "H", "H", "H", "H"],
 "positions": [[1.29, 0.726, 1.697], [-0.141, 1.178, 0.772], [-1.052, 1.846, 1.649], [0.286, 1.803, -0.447], [-0.903, -0.388, 0.333], [-0.123, -1.137, -0.706], [0.957, -2.28, -0.352], [-0.418, -0.704, -2.134], [-1.764, -0.794, -2.33], [0.177, -1.504, -3.029], [1.018, 0.23, 2.468], [1.965, 0.152, 1.071], [1.748, 1.667, 1.991], [-1.005, -0.966, 1.248], [-1.886, -0.089, -0.031], [-0.113, 0.328, -2.304]],
 "forces": [[172.2, 313.1, -483.1], [6.0, 7.2, -14.3], [1.1, -2.3, 1.6], [-3.2, -1.2, 3.3], [-0.9, -0.3, 2.1], [-2.1, 2.2, 0.1], [1.6, -1.9, 0.1], [-0.9, 3.2, 2.0], [-0.1, -0.7, -0.6], [1.3, -1.6, -1.5], [-177.9, -325.2, 506.2], [1.2, 5.8, -5.8], [1.0, 2.2, -9.8], [0.4, 0.0, -0.8], [0.0, 0.3, 0.4], [0.1, -0.6, 0.3]]}

**C[S@@](=O)/N=C/C=C\C1CC1**

{"atoms": ["C", "S", "O", "N", "C", "C", "C", "C", "C", "C", "H", "H", "H", "H", "H", "H", "H", "H", "H", "H", "H"],
 "positions": [[2.522, 0.228, 3.466], [0.815, -0.302, 3.323], [0.015, 0.924, 3.144], [1.075, -1.09, 1.836], [0.354, -0.647, 0.871], [0.438, -1.247, -0.445], [-0.255, -0.816, -1.515], [-1.203, 0.301, -1.572], [-2.4, 0.164, -2.49], [-1.287, 1.088, -2.862], [2.61, 0.761, 4.409], [3.166, -0.647, 3.453], [2.736, 0.888, 2.628], [-0.321, 0.193, 1.04], [1.112, -2.087, -0.543], [-0.11, -1.344, -2.452], [-1.366, 0.862, -0.666], [-2.485, -0.688, -2.993], [-3.328, 0.591, -2.149], [-0.627, 0.791, -3.662], [-1.454, 2.15, -2.777]],
 "forces": [[1.1, 0.5, 3.0], [0.7, -0.6, -1.0], [0.4, 0.0, -0.3], [-1.4, 0.4, -0.3], [0.7, 0.9, 2.4], [0.6, -1.5, -4.5], [-0.9, -0.8, 4.2], [-1.3, 3.2, -1.8], [33.2, 313.7, 186.0], [-0.8, 2.4, 3.6], [-0.5, -0.6, -1.4], [-0.4, 0.2, -0.2], [-0.3, 0.1, -0.3], [-0.3, 0.2, -0.1], [-0.7, 1.1, 0.2], [0.5, -0.6, -1.3], [0.4, 1.1, 0.5], [-30.9, -325.0, -192.3], [-0.2, 5.9, 3.4], [-0.5, -0.8, 0.2], [0.7, 0.1, 0.2]]}